# Bond strengths, computed (isolated molecules, 298.15 K, from a machine-learned potential, ±0.7 kcal/mol)

## COc1cccc(C(Cl)C(=O)OCC(F)F)c1CCO

bond: radicals formed; bond dissociation enthalpy (kcal/mol)
- C-O: [CH3] + [O]c1cccc(C(Cl)C(=O)OCC(F)F)c1CCO; 62.7
- C-Cl: COc1cccc([CH]C(=O)OCC(F)F)c1CCO + [Cl]; 68.9
- C-C: [CH2]c1c(OC)cccc1C(Cl)C(=O)OCC(F)F + [CH2]O; 75.5
- C-C: COc1cccc([CH]Cl)c1CCO + O=[C]OCC(F)F; 78.6
- C-O: COc1cccc(C(Cl)C([O])=O)c1CCO + [CH2]C(F)F; 87.9
- C-H: COc1cccc([C](Cl)C(=O)OCC(F)F)c1CCO + [H]; 88.4
- C-C: [CH2]OC(=O)C(Cl)c1cccc(OC)c1CCO + F[CH]F; 92.8
- C-C: COc1ccc[c]c1CCO + O=C([CH]Cl)OCC(F)F; 93.5
- C-H: COc1cccc(C(Cl)C(=O)OCC(F)F)c1[CH]CO + [H]; 94.1
- C-H: COc1cccc(C(Cl)C(=O)OCC(F)F)c1C[CH]O + [H]; 94.4
- C-O: [CH2]Cc1c(OC)cccc1C(Cl)C(=O)OCC(F)F + [OH]; 95.6
- C-H: [CH2]Oc1cccc(C(Cl)C(=O)OCC(F)F)c1CCO + [H]; 97.4
- C-O: COc1cccc(C(Cl)[C]=O)c1CCO + [O]CC(F)F; 99.8
- C-H: COc1cccc(C(Cl)C(=O)O[CH]C(F)F)c1CCO + [H]; 100.2
- C-O: C[O] + O=C(OCC(F)F)C(Cl)c1ccc[c]c1CCO; 102.3
- C-H: COc1cccc(C(Cl)C(=O)OC[C](F)F)c1CCO + [H]; 103.1
- C-C: COc1[c]c(C(Cl)C(=O)OCC(F)F)ccc1 + [CH2]CO; 103.9
- O-H: COc1cccc(C(Cl)C(=O)OCC(F)F)c1CC[O] + [H]; 105.2
- C-H: COc1[c]ccc(C(Cl)C(=O)OCC(F)F)c1CCO + [H]; 112.5
- C-H: COc1c[c]cc(C(Cl)C(=O)OCC(F)F)c1CCO + [H]; 113.1
- C-H: COc1cc[c]c(C(Cl)C(=O)OCC(F)F)c1CCO + [H]; 114.0
- C-F: COc1cccc(C(Cl)C(=O)OC[CH]F)c1CCO + [F]; 119.3

## COc1cccc(CCN2CCCC3CCCCCC32)c1

- C-O: [CH3] + [O]c1cccc(CCN2CCCC3CCCCCC32)c1; 63.2
- C-C: [CH2]c1cccc(OC)c1 + [CH2]N1CCCC2CCCCCC21; 68.1
- C-N: [CH2]Cc1cccc(OC)c1 + C1CCC2CCC[N]C2CC1; 77.9
- C-H: COc1cccc(CCN2CCCC3CCCCC[C]32)c1 + [H]; 89.5
- C-H: COc1cccc([CH]CN2CCCC3CCCCCC32)c1 + [H]; 90.6
- C-H: COc1cccc(CCN2[CH]CCC3CCCCCC32)c1 + [H]; 90.6
- C-H: COc1cccc(C[CH]N2CCCC3CCCCCC32)c1 + [H]; 91.2
- C-H: COc1cccc(CCN2CCC[C]3CCCCCC32)c1 + [H]; 93.8
- C-H: COc1cccc(CCN2CCCC3C[CH]CCCC32)c1 + [H]; 96.1
- C-H: COc1cccc(CCN2CCCC3[CH]CCCCC32)c1 + [H]; 96.4
- C-H: COc1cccc(CCN2CCCC3CC[CH]CCC32)c1 + [H]; 96.5
- C-H: COc1cccc(CCN2CCCC3CCC[CH]CC32)c1 + [H]; 97.0
- C-H: [CH2]Oc1cccc(CCN2CCCC3CCCCCC32)c1 + [H]; 97.4
- C-H: COc1cccc(CCN2CCCC3CCCC[CH]C32)c1 + [H]; 97.5
- C-H: COc1cccc(CCN2CC[CH]C3CCCCCC32)c1 + [H]; 99.5
- C-H: COc1cccc(CCN2C[CH]CC3CCCCCC32)c1 + [H]; 101.0
- C-O: C[O] + [c]1cccc(CCN2CCCC3CCCCCC32)c1; 101.6
- C-C: COc1c[c]ccc1 + [CH2]CN1CCCC2CCCCCC21; 103.1
- C-H: COc1[c]c(CCN2CCCC3CCCCCC32)ccc1 + [H]; 112.4
- C-H: COc1c[c]cc(CCN2CCCC3CCCCCC32)c1 + [H]; 112.4
- C-H: COc1[c]ccc(CCN2CCCC3CCCCCC32)c1 + [H]; 112.9
- C-H: COc1cc[c]c(CCN2CCCC3CCCCCC32)c1 + [H]; 113.5

## COc1cccc(CCc2ccc3nnncc3n2)c1

- C-O: [CH3] + [O]c1cccc(CCc2ccc3nnncc3n2)c1; 66.4
- C-C: [CH2]c1cccc(OC)c1 + [CH2]c1ccc2nnncc2n1; 69.1
- C-H: COc1cccc(C[CH]c2ccc3nnncc3n2)c1 + [H]; 89.9
- C-H: COc1cccc([CH]Cc2ccc3nnncc3n2)c1 + [H]; 90.1
- C-H: [CH2]Oc1cccc(CCc2ccc3nnncc3n2)c1 + [H]; 98.0
- C-O: C[O] + [c]1cccc(CCc2ccc3nnncc3n2)c1; 102.7
- C-C: [CH2]Cc1cccc(OC)c1 + [c]1ccc2nnncc2n1; 103.3
- C-C: COc1c[c]ccc1 + [CH2]Cc1ccc2nnncc2n1; 105.4
- C-H: COc1cccc(CCc2ccc3nnn[c]c3n2)c1 + [H]; 105.8
- C-H: COc1c[c]cc(CCc2ccc3nnncc3n2)c1 + [H]; 112.6
- C-H: COc1[c]c(CCc2ccc3nnncc3n2)ccc1 + [H]; 112.6
- C-H: COc1cccc(CCc2[c]cc3nnncc3n2)c1 + [H]; 113.5
- C-H: COc1cc[c]c(CCc2ccc3nnncc3n2)c1 + [H]; 113.6
- C-H: COc1[c]ccc(CCc2ccc3nnncc3n2)c1 + [H]; 113.6
- C-H: COc1cccc(CCc2c[c]c3nnncc3n2)c1 + [H]; 115.1